## Geometry, computed (isolated molecules, Å, at the energy minimum)

27
C9H9FN4O4
H -1.419 0.373 2.605
H -1.797 -0.146 -0.060
C -0.828 -0.538 2.680
N -0.757 0.450 -2.319
H -0.532 0.786 -3.250
O -0.235 1.576 0.482
C -0.992 -1.384 1.449
C 0.524 0.367 -1.537
N 1.875 2.533 0.110
C -0.870 -0.702 0.101
H -1.112 -1.114 3.555
H -1.644 -2.150 -1.361
H 1.422 0.801 -1.945
C -0.106 -0.818 -2.127
N 0.298 3.762 1.099
H 1.166 0.050 0.478
H 0.094 -3.801 -1.015
O 1.360 -2.493 -0.159
C 0.322 -2.771 -0.710
C 0.259 0.332 -0.056
C -0.702 -1.700 -1.057
H 0.217 -0.237 2.770
O 2.331 3.786 0.415
N 1.312 4.496 1.023
O -1.245 -2.567 1.502
C 0.646 2.552 0.536
F 0.415 -1.442 -3.208
SMILES: CC(=O)[C@H]1[C@H](Oc2nnon2)[C@@H]2N[C@]2(F)[C@H]1C=O

26
C9H15NO
H 3.027 0.315 2.704
H -2.359 -0.152 1.702
H 0.137 -1.946 -1.705
H 1.255 -0.050 -0.696
H -1.592 -1.786 -2.059
C -1.531 -0.862 1.836
H -1.909 -1.872 1.683
H 2.401 -0.698 1.365
H -1.239 0.151 -3.393
C 0.341 0.547 -0.630
C -0.366 -0.079 -2.786
H -1.173 -0.785 2.862
H -0.686 1.536 1.061
H -1.744 0.156 -0.550
C 1.295 1.096 1.746
H 1.557 -0.682 2.889
C 0.093 0.784 0.887
H 0.424 -0.389 -3.467
C -0.693 -1.243 -1.772
H -0.727 1.924 -1.915
C -0.802 -0.419 -0.509
N -0.441 -0.613 0.915
H 0.947 1.680 -2.420
O 1.562 2.248 2.011
C 2.138 -0.060 2.207
C 0.083 1.198 -1.969
SMILES: CC(=O)[C@H]1[C@@H]2CCC[C@H]2N1C

26
C9H15NO
C 0.035 2.245 -0.787
H 1.116 -2.765 0.870
C 0.392 -0.135 -1.177
H -0.537 -3.036 1.345
C -0.026 1.164 -1.870
H 0.710 1.382 -2.646
H -2.374 0.345 -0.562
H -0.876 2.231 -0.186
C 1.236 1.828 0.068
C 0.415 -2.640 1.695
H -2.242 -1.098 -1.587
H 2.080 -0.193 0.336
H 1.232 2.271 1.064
H 0.754 -3.178 2.574
H -0.998 1.090 -2.358
C -0.080 -0.234 0.901
C -2.017 -0.693 -0.602
H -2.578 -1.269 0.134
H 0.136 3.248 -1.197
C 0.265 -1.182 2.028
O 0.456 -0.742 3.143
H -0.692 0.573 1.321
H 2.163 2.123 -0.428
H 0.893 -0.819 -1.861
N -0.605 -0.829 -0.331
C 1.142 0.310 0.111
SMILES: CC(=O)[C@H]1[C@@H]2CCC[C@@H]2N1C